Calculated bond dissociation enthalpies (isolated molecules, 298.15 K, machine-learned potential, ±0.5 kcal/mol)

CN(C)c1cnn(C)n1:

bond: radicals formed | bond dissociation enthalpy (kcal/mol)
C-N: methyl radical, [CH3] + C[N]c1cnn(C)n1 | 70.9
C-N: CN(C)C1=N[N]N=C1 + methyl radical, [CH3] | 77.9
C-H: [CH2]N(C)c1cnn(C)n1 + hydrogen atom, [H] | 91.8
C-H: [CH2]n1ncc(N(C)C)n1 + hydrogen atom, [H] | 92.8
C-N: C[N]C + Cn1n[c]cn1 | 103.0
C-H: CN(C)c1[c]nn(C)n1 + hydrogen atom, [H] | 119.4

CN(C)c1cnncn1:

C-N: methyl radical, [CH3] + C[N]c1cnncn1 | 79.8
C-H: [CH2]N(C)c1cnncn1 + hydrogen atom, [H] | 91.4
C-N: C[N]C + [c]1cnncn1 | 98.9
C-H: CN(C)c1[c]nncn1 + hydrogen atom, [H] | 104.2
C-H: CN(C)c1cnn[c]n1 + hydrogen atom, [H] | 108.8